Enthalpies of isomers (calculated, gas phase, 298.15 K)

**C4H7BO3 (±0.4 kcal/mol)**

isomer	enthalpy above the lowest of these (kcal/mol)
C=CC(=O)CB(O)O	0.0
C/C(C=O)=C\B(O)O	5.1
C=CCC(=O)B(O)O	12.1
C=C(/C=C\O)B(O)O	13.2
OCC#CCB(O)O	31.4
COC#CCB(O)O	48.0

**C10H14OS (±0.2 kcal/mol)**

isomer	enthalpy above the lowest of these (kcal/mol)
C=C[C@@H](S/C=C\C1CC1)[C@@H]1CO1	0.0
C=C[C@@H](S/C=C/C1CC1)[C@@H]1CO1	0.2
C=C[C@@H](S/C=C\C1CC1)[C@H]1CO1	0.5
C=C[C@@H](S/C=C/C1CC1)[C@H]1CO1	0.6

**C13H20N4O5S (±0.3 kcal/mol)**

isomer	enthalpy above the lowest of these (kcal/mol)
CCO[C@@]12OCN[C@@H]1CO[C@@H]2NCc1cc(S(N)(=O)=O)ccn1	0.0
CCO[C@@]12OCN[C@@H]1CO[C@H]2NCc1cc(S(N)(=O)=O)ccn1	3.6
CCO[C@@]12OCN[C@H]1CO[C@H]2NCc1cc(S(N)(=O)=O)ccn1	19.2

**C13H13NO3S2 (±0.8 kcal/mol)**

isomer	enthalpy above the lowest of these (kcal/mol)
N#Cc1cccc(S(=O)(=O)[C@@H]2C[C@H]3OCC[C@H]3S2)c1	0.0
CS(=O)(=O)c1c2c(c(S)c3cnccc13)COCC2	0.1
COc1c(SC(C)=O)cc(C)cc1Sc1cnoc1	27.5

**C14H24OS (±0.3 kcal/mol)**

isomer	enthalpy above the lowest of these (kcal/mol)
C1CC[C@@]23CCCSCC[C@@H]2CCO[C@H]3C1	0.0
C1CC[C@@]23CCCSCC[C@H]2CCO[C@H]3C1	2.0
C1CC[C@@]23CCCSCC[C@@H]2CCO[C@@H]3C1	2.7
C1CC[C@@]23CCCSCC[C@H]2CCO[C@@H]3C1	8.2

**C12H26N4O3Si (±0.3 kcal/mol)**

isomer	enthalpy above the lowest of these (kcal/mol)
C[C@@H](C=O)O[C@@]1([C@@H](N)[Si](C)(C)C)CCNN1CC(N)=O	0.0
C[C@@H](C=O)O[C@]1([C@H](N)[Si](C)(C)C)CCNN1CC(N)=O	1.6
C[C@@H](C=O)O[C@]1([C@@H](N)[Si](C)(C)C)CCNN1CC(N)=O	3.6
C[C@@H](C=O)O[C@@]1([C@H](N)[Si](C)(C)C)CCNN1CC(N)=O	4.2

**C17H27N5 (±0.9 kcal/mol)**

isomer	enthalpy above the lowest of these (kcal/mol)
CN([C@@H]1CCCc2cncnc21)[C@@H]1NCC[C@@H]2CCCN[C@@H]21	0.0
C[C@@H](C/C=N/[C@H]1CCCC[C@@H]2C[C@H]3CCN[C@@]231)c1ncn[nH]1	11.7
C(=N/[C@@H]1CC[C@@H]1CC[C@H]1CNC[C@H]2CCC[C@H]21)/c1nnc[nH]1	35.1

**C4H5F3O (±0.18 kcal/mol)**

isomer	enthalpy above the lowest of these (kcal/mol)
C/C(=C\O)C(F)(F)F	0.0
C/C(=C/O)C(F)(F)F	0.5